Computed geometry (gas phase, Å, at the energy minimum)

NC(=O)c1cccc(CCO)c1, C9H11NO2

Rotational constants (GHz): 1.755, 0.542, 0.454

23
C9H11NO2
O 0.436 1.166 -3.221
H -1.143 -1.371 -0.218
H 1.752 2.258 1.460
C 1.107 1.470 1.099
H 0.773 -1.475 3.693
C 0.256 1.706 0.024
H 0.233 2.682 -0.442
H 1.054 0.988 -2.507
C 0.290 -2.173 1.819
C 1.135 0.220 1.705
H 1.821 0.036 2.521
H 0.622 -3.176 3.536
H -2.383 0.386 -1.562
C -0.571 0.695 -0.468
C -1.440 0.925 -1.673
O -0.097 -3.139 1.189
C -0.756 0.451 -2.952
H -0.558 -0.623 -2.889
C 0.311 -0.799 1.227
H -1.407 0.626 -3.806
H -1.668 1.987 -1.773
C -0.525 -0.558 0.140
N 0.758 -2.281 3.098

NC(N)C(=O)NCC(F)(F)F, C4H8F3N3O

Rotational constants (GHz): 2.408, 0.540, 0.493

19
C4H8F3N3O
H -2.618 0.617 -1.466
N -2.247 -0.245 -1.847
O -1.203 1.421 0.032
H -0.100 -1.294 -2.481
C -0.590 0.403 -0.234
N 0.709 0.194 0.079
N -0.291 -1.653 -1.553
H -1.717 -1.360 -0.103
H 2.434 1.342 0.368
C -1.271 -0.784 -0.922
F 2.404 -0.465 2.256
H -0.670 -2.582 -1.670
C 1.464 1.154 0.826
F 2.421 1.589 2.919
H 0.894 2.079 0.869
H 1.107 -0.679 -0.231
C 1.711 0.683 2.240
H -3.013 -0.889 -1.985
F 0.576 0.469 2.904